Isomers (computed, gas phase, 298.15 K)

**C9H18N2O3S (±1 kJ/mol)**

| isomer | ΔH relative to the lowest isomer listed (kJ/mol) |
| --- | --- |
| CC(=O)N[C@@H]1CC[C@H](S(C)(=O)=O)[C@H](N)C1 | 0 |
| CC(=O)N[C@@H]1CC[C@H](S(C)(=O)=O)[C@@H](N)C1 | 5 |
| CC(=O)N[C@@H]1CC[C@@H](S(C)(=O)=O)[C@H](N)C1 | 9 |
| CC(=O)N[C@@H]1CC[C@@H](S(C)(=O)=O)[C@@H](N)C1 | 10 |

**C8H10BNO2 (±0.9 kJ/mol)**

| isomer | ΔH relative to the lowest isomer listed (kJ/mol) |
| --- | --- |
| Nc1ccc(/C=C/B(O)O)cc1 | 0 |
| Nc1ccc(/C=C\B(O)O)cc1 | 9 |

**C16H19F3N4 (±4 kJ/mol)**

| isomer | ΔH relative to the lowest isomer listed (kJ/mol) |
| --- | --- |
| CN(C)c1cc(C(F)(F)F)cc2c(NC3CCCC3)nncc12 | 0 |
| FC(F)(F)[C@@H]1CCCC[C@H]1CCNc1cccc2nnncc12 | 36 |

**C9H14O4 (±1 kJ/mol)**

| isomer | ΔH relative to the lowest isomer listed (kJ/mol) |
| --- | --- |
| C=C(COC)CO/C=C/CC(=O)O | 0 |
| C=C(COC)CO/C=C\CC(=O)O | 0 |

**C4H9NS (±1.2 kJ/mol)**

| isomer | ΔH relative to the lowest isomer listed (kJ/mol) |
| --- | --- |
| CSCC(C)=N | 0 |
| CC(=S)N(C)C | 1 |
| CS/C(C)=C\N | 11 |
| CC(=S)CCN | 25 |
| C/C(=C\S)CN | 30 |
| N[C@@H]1CC[C@H]1S | 43 |
| CN(C)[C@@H]1CS1 | 70 |
| CC[C@@H]1N[C@H]1S | 73 |
| CS[C@@H]1N[C@H]1C | 78 |
| CS[C@@H]1CCN1 | 80 |
| CN(C)CC=S | 92 |
| CC[N@@]1C[C@@H]1S | 103 |

**C8H12BF2N3O3 (±3 kJ/mol)**

| isomer | ΔH relative to the lowest isomer listed (kJ/mol) |
| --- | --- |
| COc1nc(B(O)OC(F)F)nc(C(C)C)n1 | 0 |
| C[C@@](CCO)(c1nnncc1B(O)O)C(F)F | 222 |